## Bonds broken and formed (calculated, gas phase, 298.15 K, bond dissociation enthalpies in kJ/mol, from a machine-learned potential, ±2 kJ/mol)

CC(C[N+](=O)[O-])[N+](=O)[O-] + Br -> O=[N+]([O-])CBr + CC[N+](=O)[O-]: ΔH 47.8 kJ/mol
  broken: C-C in CC(C[N+](=O)[O-])[N+](=O)[O-] 348.9, Br-H in Br 364.7
  formed: C-Br in O=[N+]([O-])CBr 265.3, C-H in CC[N+](=O)[O-] 400.5

C[SiH2]CN + Br -> NC[SiH2]Br + C: ΔH -99.0 kJ/mol
  broken: Si-C in C[SiH2]CN 379.6, Br-H in Br 364.7
  formed: Si-Br in NC[SiH2]Br 405.3, C-H in C 438.0

NCCCC1CC1 + ClCl -> Cl + NCC(Cl)CC1CC1: ΔH -138.7 kJ/mol
  broken: H-C in NCCCC1CC1 415.7, Cl-Cl in ClCl 242.0
  formed: H-Cl in Cl 431.1, C-Cl in NCC(Cl)CC1CC1 365.3